Electron affinities of radicals, calculated (gas phase, 298.15 K, ±0.02 eV)

| radical | anion | electron affinity (eV) |
| --- | --- | --- |
| C=CC(CC)OC(=O)[CH]C(C)C | C=CC(CC)OC(=O)[CH-]C(C)C | 1.711 |
| C#CC1C=CCC[C]1C(=O)O | C#CC1C=CCC[C-]1C(=O)O | 1.853 |
| C#CC1C=CCCC1C([O])=O | C#CC1C=CCCC1C(=O)[O-] | 3.645 |
| [C]#CC1C=CCCC1C(=O)O | [C-]#CC1C=CCCC1C(=O)O | 3.730 |